# Isomers, computed (gas phase, 298.15 K, ±0.2 kcal/mol)

## C9H12N2O2

isomer: enthalpy above the lowest of these (kcal/mol)
C/N=C(/CNC(C)=O)c1ccco1: 0.0
C/N=C(\CNC(C)=O)c1ccco1: 1.8

## C6H12FO3P

COP(=O)(C/C=C/CF)OC: 0.0
COP(=O)(C/C=C\CF)OC: 0.7

## C4H6BNO4

O=[N+]([O-])/C=C/C=C/B(O)O: 0.0
O=[N+]([O-])/C=C/C=C\B(O)O: 1.3
O=[N+]([O-])/C=C\C=C\B(O)O: 2.5
O=[N+]([O-])/C=C\C=C/B(O)O: 3.8

## C12H13F3O2

COCCO/C=C\c1ccc(C(F)(F)F)cc1: 0.0
COCCO/C=C/c1ccc(C(F)(F)F)cc1: 0.6

## C9H13FO2

O=C1OC[C@H](C2CCC2)[C@H]1CF: 0.0
O=C1OC[C@H](C2CCC2)[C@@H]1CF: 0.6

## C9H18N2

C1CC[C@H]2NCCNC[C@@H]2C1: 0.0
C1CC[C@H]2NCCNC[C@H]2C1: 1.9

## C8H14BrNO

CC(=O)N[C@H]1CCC[C@@H](Br)C1: 0.0
CC(=O)N[C@H]1CCC[C@H](Br)C1: 0.7

## C5H9NO3S

CC(=O)[C@H]1C[C@@H]1S(N)(=O)=O: 0.0
CC(=O)[C@H]1C[C@H]1S(N)(=O)=O: 2.2